# Bond lengths and angles (calculated, isolated molecules, atoms numbered as in the SMILES, hydrogens last)

## CC(C)(C)CNC(=O)Cc1ccc(N)cc1

bond,length (Å)
C1-C2,1.527
C2-C3,1.525
C2-C4,1.526
C2-C5,1.534
C5-N6,1.446
N6-C7,1.354
C7=O8,1.220
C7-C9,1.527
C9-C10,1.502
C10:C11,1.394
C11:C12,1.390
C12:C13,1.395
C13-N14,1.396
C13:C15,1.397
C15:C16,1.387
C16:C10,1.396
C1-H17,1.092
C1-H18,1.092
C1-H19,1.091
C3-H20,1.091
C3-H21,1.090
C3-H22,1.090
C4-H23,1.090
C4-H24,1.091
C4-H25,1.092
C5-H26,1.089
C5-H27,1.093
N6-H28,1.005
C9-H29,1.089
C9-H30,1.091
C11-H31,1.083
C12-H32,1.082
N14-H33,1.006
N14-H34,1.006
C15-H35,1.083
C16-H36,1.083

angle,value (degrees)
C1-C2-C3,109.8
C1-C2-C4,109.6
C1-C2-C5,110.1
C3-C2-C4,109.8
C3-C2-C5,110.2
C4-C2-C5,107.4
C2-C5-N6,114.0
C5-N6-C7,122.6
N6-C7-O8,123.5
N6-C7-C9,115.7
O8-C7-C9,120.8
C7-C9-C10,115.8
C9-C10-C11,121.6
C9-C10-C16,120.7

## CP(C)[C@H]1C=C[C@@H](CCO)C=C1

bond,length (Å)
C1-P2,1.835
P2-C3,1.835
P2-C4,1.867
C4-C5,1.498
C5=C6,1.334
C6-C7,1.501
C7-C8,1.543
C8-C9,1.520
C9-O10,1.417
C7-C11,1.500
C11=C12,1.334
C12-C4,1.498
C1-H13,1.089
C1-H14,1.090
C1-H15,1.092
C3-H16,1.090
C3-H17,1.092
C3-H18,1.089
C4-H19,1.096
C5-H20,1.083
C6-H21,1.083
C7-H22,1.097
C8-H23,1.092
C8-H24,1.094
C9-H25,1.094
C9-H26,1.091
O10-H27,0.964
C11-H28,1.084
C12-H29,1.083

angle,value (degrees)
C1-P2-C3,99.1
C1-P2-C4,100.7
C3-P2-C4,100.2
P2-C4-C5,107.6
P2-C4-C12,109.1
C5-C4-C12,111.9
C4-C5-C6,122.8
C5-C6-C7,124.1
C6-C7-C8,113.7
C6-C7-C11,111.4
C8-C7-C11,111.9
C7-C8-C9,116.3
C8-C9-O10,112.8
C7-C11-C12,123.9

## O=C(/C=C/C[N+](=O)[O-])C[N+](=O)[O-]

bond,length (Å)
O1=C2,1.210
C2-C3,1.476
C3=C4,1.336
C4-C5,1.487
C5-N6,1.505
N6=O7,1.219
N6-O8,1.217
C2-C9,1.526
C9-N10,1.493
N10=O11,1.219
N10-O12,1.221
C3-H13,1.083
C4-H14,1.082
C5-H15,1.085
C5-H16,1.089
C9-H17,1.086
C9-H18,1.085

angle,value (degrees)
O1-C2-C3,121.3
O1-C2-C9,119.4
C3-C2-C9,119.3
C2-C3-C4,123.9
C3-C4-C5,122.0
C4-C5-N6,111.9
C5-N6-O7,118.1
C5-N6-O8,116.0
O7-N6-O8,125.9
C2-C9-N10,110.6
C9-N10-O11,116.2
C9-N10-O12,118.0
O11-N10-O12,125.8

## O=C(/C=C\C[N+](=O)[O-])C[N+](=O)[O-]

bond,length (Å)
O1=C2,1.214
C2-C3,1.471
C3=C4,1.340
C4-C5,1.489
C5-N6,1.503
N6=O7,1.220
N6-O8,1.218
C2-C9,1.525
C9-N10,1.486
N10=O11,1.222
N10-O12,1.220
C3-H13,1.081
C4-H14,1.081
C5-H15,1.085
C5-H16,1.089
C9-H17,1.084
C9-H18,1.086

angle,value (degrees)
O1-C2-C3,123.3
O1-C2-C9,118.0
C3-C2-C9,118.6
C2-C3-C4,122.5
C3-C4-C5,125.0
C4-C5-N6,111.9
C5-N6-O7,118.8
C5-N6-O8,115.7
O7-N6-O8,125.5
C2-C9-N10,111.3
C9-N10-O11,117.8
C9-N10-O12,116.4
O11-N10-O12,125.8

## CC(C)N1CCCC[C@@H](C#N)[C@H]1C(F)(F)F

bond,length (Å)
C1-C2,1.521
C2-C3,1.530
C2-N4,1.477
N4-C5,1.463
C5-C6,1.525
C6-C7,1.525
C7-C8,1.523
C8-C9,1.537
C9-C10,1.467
C10#N11,1.156
C9-C12,1.551
C12-C13,1.532
C13-F14,1.339
C13-F15,1.336
C13-F16,1.334
C12-N4,1.452
C1-H17,1.090
C1-H18,1.087
C1-H19,1.090
C2-H20,1.092
C3-H21,1.092
C3-H22,1.089
C3-H23,1.089
C5-H24,1.102
C5-H25,1.090
C6-H26,1.091
C6-H27,1.088
C7-H28,1.091
C7-H29,1.094
C8-H30,1.088
C8-H31,1.090
C9-H32,1.093
C12-H33,1.091

angle,value (degrees)
C1-C2-C3,110.8
C1-C2-N4,111.8
C3-C2-N4,114.1
C2-N4-C5,110.5
C2-N4-C12,113.3
C5-N4-C12,118.5
N4-C5-C6,116.8
C5-C6-C7,114.5
C6-C7-C8,116.1
C7-C8-C9,112.9
C8-C9-C10,110.3
C8-C9-C12,116.7
C10-C9-C12,109.7
C9-C10-N11,178.3

## CC(C)(CCl)c1occ(OC(F)(F)F)c1Br

bond,length (Å)
C1-C2,1.527
C2-C3,1.535
C2-C4,1.531
C4-Cl5,1.784
C2-C6,1.502
C6:O7,1.364
O7:C8,1.355
C8:C9,1.352
C9-O10,1.375
O10-C11,1.355
C11-F12,1.328
C11-F13,1.317
C11-F14,1.333
C9:C15,1.428
C15-Br16,1.860
C15:C6,1.361
C1-H17,1.090
C1-H18,1.087
C1-H19,1.088
C3-H20,1.089
C3-H21,1.088
C3-H22,1.091
C4-H23,1.087
C4-H24,1.086
C8-H25,1.073

angle,value (degrees)
C1-C2-C3,109.2
C1-C2-C4,110.3
C1-C2-C6,110.5
C3-C2-C4,107.2
C3-C2-C6,109.9
C4-C2-C6,109.6
C2-C4-Cl5,112.6
C2-C6-O7,117.4
C2-C6-C15,133.9
O7-C6-C15,108.7
C6-O7-C8,108.7
O7-C8-C9,109.1
C8-C9-O10,127.7
C8-C9-C15,107.0